Computed geometry and vibrations of C1CC[C@H]2COO[C@]23CCC[C@H]3C1, C11H18O2 (gas phase, Å, at the energy minimum)

31
C1CC[C@H]2COO[C@]23CCC[C@H]3C1
C 1.8403 1.0263 0.4689
H -1.4724 1.9128 -1.1772
H -1.0380 0.8729 1.1387
H -2.4439 -1.6144 0.1540
H 0.8518 1.8752 -1.2151
C -0.3159 -1.1038 1.5611
H -1.0392 -1.3778 2.3337
H 2.2928 -1.0903 0.6352
H 0.7122 0.2675 2.8566
H 2.8041 1.4550 0.1805
C 1.7386 0.0211 -1.8694
O 0.7345 -0.7933 -2.4609
H -3.1304 -0.2612 1.0361
C 1.0235 0.8753 -0.8137
C 2.0866 -0.2409 1.2908
C -0.3371 0.1611 -0.7224
C 0.9510 -0.6056 2.2406
O -0.0887 -1.1289 -1.3099
H 1.3026 -1.3793 2.9263
C -2.7353 0.1425 -1.0992
H -2.9950 -0.6078 -1.8422
H 1.3648 1.7737 1.1099
H -0.1024 -2.0143 0.9968
H 2.9900 -0.0863 1.8836
H -3.5740 0.8327 -1.0286
H -1.2419 0.8523 -2.5685
H 2.5085 -0.6075 -1.4172
C -2.4199 -0.5291 0.2552
C -1.4448 0.8693 -1.4991
C -0.9923 -0.1006 0.6371
H 2.1698 0.6036 -2.6815

Frequencies (harmonic, cm-1): 46, 98, 124, 185, 220, 252, 267, 297, 318, 348, 413, 466, 470, 509, 551, 631, 651, 681, 749, 796, 822, 832, 853, 862, 881, 916, 936, 958, 972, 1001, 1019, 1026, 1038, 1045, 1064, 1086, 1099, 1111, 1130, 1156, 1189, 1203, 1231, 1245, 1250, 1260, 1274, 1285, 1290, 1304, 1330, 1334, 1340, 1349, 1360, 1379, 1387, 1392, 1403, 1412, 1417, 1483, 1485, 1488, 1493, 1496, 1500, 1512, 1518, 3007, 3011, 3017, 3027, 3030, 3041, 3042, 3053, 3055, 3058, 3064, 3073, 3074, 3080, 3095, 3110, 3117, 3125
Zero-point energy: 7.598 eV
Entropy at 298.15 K (vibrations below 60 cm^-1 counted as 60): 429.2 J/(mol K)
Rotational constants (GHz): 1.092, 0.881, 0.611